Computed positions (Å) and forces (eV/Å, ±0.009), a distorted molecule. Atoms in the order of the SMILES, hydrogens last

**COCCC(=O)C(=O)CC#N**

Energy above the relaxed shape: 1.034 eV

Positions:
C1 -1.059 1.381 -1.753
O2 -0.738 0.995 -0.367
C3 -1.648 0.055 0.104
C4 -1.072 -0.449 1.466
C5 0.170 -1.066 1.296
O6 0.319 -2.264 1.096
C7 1.397 -0.124 1.168
O8 1.479 0.788 1.946
C9 2.415 -0.444 0.137
C10 1.850 -0.742 -1.167
N11 1.364 -0.939 -2.199
H12 -0.961 0.561 -2.370
H13 -0.142 2.165 -1.923
H14 -2.008 1.861 -1.804
H15 -1.792 -0.772 -0.611
H16 -2.699 0.608 0.231
H17 -1.134 0.425 2.109
H18 -1.880 -1.191 1.845
H19 3.177 0.321 0.141
H20 2.953 -1.355 0.539

Forces:
C1 3.900 3.159 2.688
O2 -0.219 0.264 -1.575
C3 -1.587 0.776 0.532
C4 -6.073 0.573 0.642
C5 3.102 -1.736 -1.427
O6 0.142 0.605 0.328
C7 -1.527 -0.038 0.740
O8 0.459 0.291 0.107
C9 1.326 -1.479 0.632
C10 -0.051 0.100 -0.339
N11 0.117 0.005 0.216
H12 0.159 -1.693 -1.411
H13 -2.556 -1.818 -0.185
H14 -0.717 0.375 -0.029
H15 0.130 0.087 0.223
H16 1.904 -1.409 0.102
H17 0.614 -0.056 0.187
H18 1.559 0.967 -0.459
H19 -0.053 0.401 -0.368
H20 -0.633 0.623 -0.607